Computed positions (Å), displacements from the relaxed shape (Å), forces (eV/Å, ±0.009) and work on the way back, half of force times distance (eV), distorted molecules. Atoms in the order of the SMILES, hydrogens last

# CS(=O)(=O)CC(=O)C(N)=O

atom x y z dx dy dz Fx Fy Fz work
C1 -0.837 1.383 -1.638 0.057 0.029 0.022 -2.379 -2.009 -3.846 0.139
S2 -0.012 -0.115 -1.612 -0.021 0.043 0.047 3.478 -3.352 -4.204 0.207
O3 1.418 0.139 -1.341 0.044 0.013 -0.024 -2.153 -0.204 0.149 0.050
O4 -0.305 -0.915 -2.868 -0.002 -0.049 -0.004 0.254 2.419 3.143 0.066
C5 -0.677 -1.142 -0.305 0.001 -0.027 -0.011 2.737 1.451 0.292 0.020
C6 0.292 -1.161 0.843 0.012 -0.037 -0.026 -0.882 1.616 0.607 0.043
O7 0.899 -2.126 1.185 -0.020 -0.029 -0.001 0.641 -0.906 0.157 -0.007
C8 0.388 0.173 1.671 -0.010 -0.011 0.015 -2.561 0.449 -2.517 0.009
N9 1.365 0.151 2.506 -0.007 -0.011 -0.067 2.046 1.021 2.550 0.098
O10 -0.415 1.105 1.474 -0.046 -0.001 0.035 0.965 -1.303 0.186 0.018
H11 -1.884 1.070 -1.810 0.050 -0.071 0.081 0.340 0.530 -0.117 0.015
H12 -0.488 2.019 -2.437 -0.042 0.066 0.012 0.280 -0.174 -0.212 0.013
H13 -0.771 1.788 -0.751 0.012 -0.041 -0.061 0.503 2.292 4.577 0.184
H14 -1.559 -0.704 -0.069 0.079 -0.020 -0.051 -2.792 1.095 1.080 0.149
H15 -0.781 -2.091 -0.679 0.013 0.035 -0.003 -0.244 -2.107 -1.123 0.037
H16 1.536 0.950 3.121 -0.008 -0.024 -0.014 -0.216 -0.524 -0.520 -0.011
H17 1.942 -0.657 2.627 -0.001 0.003 -0.031 -0.017 -0.295 -0.203 -0.003

Sum of the work: 1.028 eV. Energy above the relaxed shape: 1.003 eV

# CC#Cc1ccc(S(C)(=O)=O)cc1

atom x y z dx dy dz Fx Fy Fz work
C1 -1.200 3.673 3.593 0.000 0.000 0.000 -0.010 -0.032 -0.005 0.000
C2 -0.794 2.655 2.630 0.000 0.000 0.000 0.003 -0.010 -0.013 0.000
C3 -0.459 1.812 1.832 0.000 0.000 0.000 0.091 0.078 -0.188 0.000
C4 -0.065 0.810 0.891 0.000 0.000 0.000 -0.860 -1.388 1.643 0.000
C5 -0.266 -0.544 1.180 0.000 0.000 0.000 -0.195 -0.211 0.384 0.000
C6 0.119 -1.520 0.273 0.000 0.000 0.000 0.009 0.014 -0.025 0.000
C7 0.706 -1.136 -0.928 0.000 0.000 0.000 0.091 -0.421 -0.240 0.000
S8 1.189 -2.375 -2.088 0.000 0.000 0.000 -0.006 -0.038 0.042 0.000
C9 -0.245 -2.574 -3.102 0.000 0.000 0.000 0.006 0.005 0.002 0.000
O10 2.230 -1.831 -2.910 0.000 0.000 0.000 -0.017 0.008 0.008 0.000
O11 1.385 -3.601 -1.371 0.000 0.000 0.000 0.010 -0.018 -0.017 0.000
C12 0.923 0.204 -1.231 0.000 0.000 0.000 0.328 -2.214 -0.949 0.000
C13 0.519 1.072 -0.298 -0.017 -0.104 0.021 0.980 6.581 -1.241 0.364
H14 -2.235 3.964 3.427 0.000 0.000 0.000 0.002 -0.001 0.000 0.000
H15 -1.110 3.296 4.610 0.000 0.000 0.000 0.000 0.002 -0.001 0.000
H16 -0.577 4.560 3.499 0.000 0.000 0.000 0.012 0.007 -0.005 0.000
H17 -0.716 -0.822 2.122 0.000 0.000 0.000 -0.006 -0.059 0.005 0.000
H18 -0.010 -2.569 0.493 0.000 0.000 0.000 0.000 -0.012 0.006 0.000
H19 -0.462 -1.633 -3.599 0.000 0.000 0.000 -0.001 0.005 0.002 0.000
H20 -1.076 -2.898 -2.483 0.000 0.000 0.000 0.000 -0.001 0.002 0.000
H21 0.013 -3.340 -3.830 0.000 0.000 0.000 -0.004 -0.007 -0.009 0.000
H22 1.408 0.471 -2.158 0.000 0.000 0.000 -0.031 0.163 0.099 0.000
H23 0.703 2.221 -0.532 0.000 0.000 0.000 -0.400 -2.449 0.501 0.000

Sum of the work: 0.364 eV. Energy above the relaxed shape: 0.379 eV

# O=C(Cc1ccc([N+](=O)[O-])cc1)O/N=C\[N+](=O)[O-]

atom x y z dx dy dz Fx Fy Fz work
O1 -0.543 -3.126 0.683 0.029 0.094 0.105 9.131 -30.745 0.891 1.266
C2 -0.783 -2.157 0.646 0.170 -0.058 -0.032 -9.355 28.450 0.842 1.634
C3 -0.573 -1.066 1.755 0.003 0.020 0.025 0.290 0.977 -2.959 0.027
C4 0.441 -0.083 1.174 0.009 0.028 0.002 -0.601 0.506 0.522 -0.005
C5 -0.036 1.104 0.507 -0.049 0.094 0.052 9.712 -2.493 -0.145 0.359
C6 0.999 1.827 -0.180 0.058 -0.064 -0.099 -3.146 2.084 0.200 0.168
C7 2.317 1.540 0.082 0.028 -0.091 -0.030 -0.880 3.782 -2.179 0.152
N8 3.292 2.571 -0.457 0.015 0.006 -0.014 6.119 -7.476 4.644 0.009
O9 4.532 2.285 -0.188 0.073 -0.026 0.072 -2.469 0.025 -0.255 0.100
O10 3.030 3.508 -1.016 0.173 -0.028 0.036 -3.426 6.261 -3.924 0.455
C11 2.721 0.568 0.866 -0.016 0.045 0.053 3.455 -5.191 1.389 0.108
C12 1.803 -0.406 1.344 0.007 -0.056 0.003 -3.820 11.300 -7.290 0.341
O13 -1.762 -1.673 -0.264 0.057 -0.193 -0.053 -0.023 4.546 1.681 0.484
N14 -2.145 -2.356 -1.291 0.000 -0.062 -0.001 -1.731 -0.404 -3.998 -0.015
C15 -2.874 -1.641 -2.136 0.020 0.036 -0.033 1.834 -1.613 2.265 0.048
N16 -3.311 -0.262 -1.898 0.049 0.033 0.005 -0.311 0.093 -0.993 0.009
O17 -2.445 0.675 -2.128 0.092 0.078 -0.142 -3.562 -2.286 1.255 0.342
O18 -4.584 -0.309 -1.666 -0.031 -0.132 0.015 3.565 1.865 -0.354 0.181
H19 -0.175 -1.582 2.574 -0.015 0.054 0.005 0.428 -0.691 1.221 0.019
H20 -1.497 -0.553 1.987 -0.023 0.007 -0.064 -0.216 -0.184 0.010 -0.002
H21 -0.969 1.227 0.401 0.073 0.036 0.097 -6.747 1.312 -0.853 0.264
H22 0.744 2.801 -0.777 0.106 0.036 -0.141 0.533 -2.113 1.093 0.087
H23 3.841 0.284 0.889 0.045 -0.076 -0.045 -1.937 1.010 0.350 0.090
H24 2.014 -1.078 1.890 -0.110 0.143 0.000 3.225 -9.053 6.830 0.825
H25 -3.333 -2.144 -2.961 -0.061 0.026 0.022 -0.067 0.040 -0.244 0.000

Sum of the work: 6.943 eV. Energy above the relaxed shape: 6.364 eV

# CP(C)[C@@H](O)CC(=O)CCCl

atom x y z dx dy dz Fx Fy Fz work
C1 2.929 2.310 -0.465 0.000 0.000 0.000 0.029 0.007 -0.018 0.000
P2 2.474 0.627 0.100 0.000 0.000 0.000 -0.063 0.210 0.184 0.000
C3 2.737 -0.293 -1.468 0.000 0.000 0.000 -0.076 0.034 -0.063 0.000
C4 0.629 0.806 0.054 0.000 0.000 0.000 -0.773 2.306 1.957 0.000
O5 0.190 1.267 -1.213 0.000 0.000 0.000 0.120 -0.002 0.562 0.000
C6 -0.047 -0.508 0.421 0.000 0.000 0.000 -0.111 0.303 0.230 0.000
C7 -1.549 -0.385 0.532 0.000 0.000 0.000 -0.073 0.030 -0.015 0.000
O8 -2.139 0.631 0.220 0.000 0.000 0.000 0.008 -0.048 -0.019 0.000
C9 -2.292 -1.593 1.051 0.000 0.000 0.000 -0.018 0.030 0.035 0.000
C10 -3.788 -1.373 1.074 0.000 0.000 0.000 0.021 -0.008 -0.012 0.000
Cl11 -4.608 -2.813 1.736 0.000 0.000 0.000 0.000 0.001 -0.009 0.000
H12 2.389 2.585 -1.371 0.000 0.000 0.000 0.010 -0.007 0.020 0.000
H13 2.708 3.032 0.320 0.000 0.000 0.000 -0.015 -0.024 -0.002 0.000
H14 4.001 2.340 -0.656 0.000 0.000 0.000 -0.012 -0.004 -0.007 0.000
H15 2.169 0.147 -2.288 0.000 0.000 0.000 0.035 -0.020 0.010 0.000
H16 2.453 -1.337 -1.348 0.000 0.000 0.000 -0.002 -0.019 0.001 0.000
H17 3.800 -0.265 -1.706 0.000 0.000 0.000 -0.004 0.002 0.017 0.000
H18 0.313 1.768 1.058 -0.073 0.221 0.231 0.932 -2.810 -2.815 0.670
H19 -0.751 1.447 -1.113 0.000 0.000 0.000 -0.061 -0.031 0.007 0.000
H20 0.342 -0.896 1.366 0.000 0.000 0.000 0.012 0.028 -0.014 0.000
H21 0.166 -1.266 -0.339 0.000 0.000 0.000 0.033 0.044 -0.052 0.000
H22 -1.924 -1.822 2.053 0.000 0.000 0.000 0.002 -0.003 0.005 0.000
H23 -2.036 -2.455 0.433 0.000 0.000 0.000 0.009 -0.024 -0.015 0.000
H24 -4.056 -0.531 1.702 0.000 0.000 0.000 -0.004 0.004 0.009 0.000
H25 -4.183 -1.205 0.077 0.000 0.000 0.000 0.000 -0.003 0.004 0.000

Sum of the work: 0.670 eV. Energy above the relaxed shape: 0.921 eV

# COCC[C@@H](F)c1cccs1

atom x y z dx dy dz Fx Fy Fz work
C1 -2.478 1.412 -0.721 0.017 -0.022 -0.026 -0.647 1.551 1.502 0.042
O2 -1.098 1.675 -0.557 0.012 0.017 0.019 -0.311 -0.312 -1.124 0.015
C3 -0.632 1.373 0.709 0.017 0.013 -0.017 -0.190 -1.418 1.294 0.022
C4 0.871 1.537 0.747 0.020 -0.008 -0.007 -0.277 1.273 -0.299 0.007
C5 1.586 0.667 -0.283 0.032 0.000 -0.016 -2.204 0.109 0.712 0.041
F6 2.887 0.869 -0.118 -0.040 -0.024 0.018 2.542 0.337 0.030 0.055
C7 1.256 -0.767 -0.104 -0.012 0.020 0.005 -0.531 -0.767 -0.757 0.006
C8 0.498 -1.565 -0.936 -0.029 0.007 0.011 0.615 1.230 -0.889 0.010
C9 0.405 -2.887 -0.476 0.035 0.014 -0.011 -1.884 -1.663 -0.983 0.039
C10 0.990 -3.100 0.726 -0.008 -0.009 -0.006 0.682 0.023 0.636 0.005
S11 1.766 -1.665 1.236 -0.010 0.002 -0.042 0.448 -0.019 1.029 0.024
H12 -2.757 1.724 -1.721 0.023 0.033 -0.010 0.036 -0.139 -0.056 0.002
H13 -3.046 2.079 0.030 0.012 0.019 0.025 0.534 -0.967 -1.037 0.019
H14 -2.769 0.376 -0.521 -0.027 -0.010 -0.018 0.304 -0.021 -0.103 0.003
H15 -0.892 0.294 1.004 0.019 -0.034 0.017 0.216 1.216 -0.434 0.022
H16 -1.112 2.023 1.453 0.015 -0.001 -0.003 0.066 -0.019 0.018 0.000
H17 1.221 1.312 1.750 -0.004 0.015 0.001 0.136 -0.210 0.107 0.002
H18 1.116 2.617 0.561 0.013 0.033 0.017 -0.097 -0.923 0.011 0.016
H19 1.282 0.983 -1.269 0.010 0.019 0.006 -0.041 0.005 -0.421 0.001
H20 0.154 -1.173 -1.910 0.046 0.028 -0.038 -0.010 -0.463 0.745 0.021
H21 -0.202 -3.673 -0.990 -0.032 0.004 -0.005 0.773 0.811 0.454 0.012
H22 1.088 -3.997 1.340 0.023 0.000 0.029 -0.159 0.365 -0.431 0.008

Sum of the work: 0.370 eV. Energy above the relaxed shape: 0.369 eV